**Bonds broken and formed, calculated (isolated molecules, 298.15 K, bond dissociation enthalpies in kJ/mol, machine-learned potential, ±2 kJ/mol)**

O=C(CC1CC1)C(F)(F)F + F → O=C(CF)C(F)(F)F + C1CC1; broken C-C in O=C(CC1CC1)C(F)(F)F 386.0, F-H in F 570.3; formed C-F in O=C(CF)C(F)(F)F 417.8, C-H in C1CC1 454.7; ΔH 956.3 - 872.5 = 83.8 kJ/mol

O=C(CC1CCC1)c1ccc([N+](=O)[O-])cc1 + ClCl → O=C(Cl)CC1CCC1 + O=[N+]([O-])c1ccc(Cl)cc1; broken C-C in O=C(CC1CCC1)c1ccc([N+](=O)[O-])cc1 407.7, Cl-Cl in ClCl 242.0; formed C-Cl in O=C(Cl)CC1CCC1 354.6, C-Cl in O=[N+]([O-])c1ccc(Cl)cc1 404.5; ΔH 649.7 - 759.1 = -109.4 kJ/mol